# Calculated conformers of CS[C@@H]1Cc2nnsc2C[C@@H]1O[C@@H]1CC[C@@H](B(O)O)O1 (gas phase, atoms numbered as in the SMILES, hydrogens last, machine-learned potential, ±0.004 eV)

{"conformer": "1", "shape": "C1-S2-C3-C4 -70°; C10-C11-O12-C13 89°; C11-O12-C13-C14 177°; C15-C16-B17-O18 117°; C16-B17-O18-H36 1°; hydrogen bond O18-H···O20 2.14 Å", "delta_e_ev": 0.000}
{"conformer": "2", "shape": "C1-S2-C3-C4 64°; C10-C11-O12-C13 84°; C11-O12-C13-C14 -165°; C15-C16-B17-O18 112°; C16-B17-O18-H36 2°; hydrogen bond O18-H···O20 2.18 Å", "delta_e_ev": 0.065}
{"conformer": "3", "shape": "C1-S2-C3-C4 -160°; C10-C11-O12-C13 99°; C11-O12-C13-C14 70°; C15-C16-B17-O18 108°; C16-B17-O18-H36 2°; hydrogen bond O18-H···O20 2.15 Å", "delta_e_ev": 0.252}
{"conformer": "4", "shape": "C1-S2-C3-C4 -174°; C10-C11-O12-C13 97°; C11-O12-C13-C14 175°; C15-C16-B17-O18 -94°; C16-B17-O18-H36 175°", "delta_e_ev": 0.253}